Computed isomers (isolated molecules, 298.15 K, from a machine-learned potential, ±0.014 eV)

**C9H16BN5O7S**

| isomer | relative enthalpy (eV) |
| --- | --- |
| CC(=O)Nc1nn(B(O)O)nc1CO[C@H]1[C@@H](O)C[C@@H]1S(N)(=O)=O | 0.000 |
| CC(=O)Nc1nn(B(O)O)nc1CO[C@@H]1[C@@H](O)C[C@H]1S(N)(=O)=O | 0.090 |
| CC(=O)Nc1nn(B(O)O)nc1CO[C@H]1[C@H](O)C[C@H]1S(N)(=O)=O | 0.192 |
| CC(=O)Nc1nn(B(O)O)nc1CO[C@H]1[C@@H](O)C[C@H]1S(N)(=O)=O | 0.230 |

**C13H17F3N2O3**

| isomer | relative enthalpy (eV) |
| --- | --- |
| CO[C@H]1[C@H](C#N)[C@@H](OC(F)(F)F)C[C@H]2CNC[C@@H](C=O)[C@@H]21 | 0.000 |
| CO[C@H]1[C@H](C#N)[C@H](OC(F)(F)F)C[C@H]2CNC[C@H](C=O)[C@@H]21 | 0.026 |
| CO[C@H]1[C@H](C#N)[C@@H](OC(F)(F)F)C[C@@H]2CNC[C@H](C=O)[C@H]21 | 0.102 |
| CO[C@H]1[C@H](C#N)[C@@H](OC(F)(F)F)C[C@H]2CNC[C@@H](C=O)[C@H]21 | 0.365 |